**Computed heats of reaction (gas phase, 298.15 K, machine-learned potential, ±0.03 eV)**

reaction: type, reaction enthalpy (eV), Gibbs energy of reaction (eV), log10 K
Fc1cnnc(C(F)(F)F)c1F + O[N+](=O)[O-] ⇌ O=[N+]([O-])c1nnc(C(F)(F)F)c(F)c1F + O: nitration of the aromatic ring with nitric acid, -0.743, -0.693, 11.7
Fc1cnnc(C(F)(F)F)c1F + ClCl ⇌ Fc1c(Cl)nnc(C(F)(F)F)c1F + Cl: chlorination of the aromatic ring, -1.137, -1.114, 18.8
Fc1cnnc(C(F)(F)F)c1F + C ⇌ Cc1nncc(F)c1F + FC(F)F: exchange of groups with methane, -0.198, -0.290, 4.9
Fc1cnncn1 + O[N+](=O)[O-] ⇌ O=[N+]([O-])c1nncc(F)n1 + O: nitration of the aromatic ring with nitric acid, -0.841, -0.788, 13.3
Fc1cnncn1 + ClCl ⇌ Fc1ncnnc1Cl + Cl: chlorination of the aromatic ring, -1.142, -1.120, 18.9
Fc1cnncn1 + ClCl ⇌ Fc1cnnc(Cl)n1 + Cl: chlorination of the aromatic ring, -1.193, -1.172, 19.8
Fc1cnncn1 + O[N+](=O)[O-] ⇌ O=[N+]([O-])c1nncnc1F + O: nitration of the aromatic ring with nitric acid, -0.770, -0.724, 12.2
Fc1cnnnc1 + ClCl ⇌ Fc1cnnnc1Cl + Cl: chlorination of the aromatic ring, -1.166, -1.162, 19.6
Fc1cnnnc1 + O[N+](=O)[O-] ⇌ O=[N+]([O-])c1nnncc1F + O: nitration of the aromatic ring with nitric acid, -0.770, -0.741, 12.5
Fc1cnon1 + ClCl ⇌ Fc1nonc1Cl + Cl: chlorination of the aromatic ring, -0.999, -0.981, 16.6
Fc1cnon1 + O[N+](=O)[O-] ⇌ O=[N+]([O-])c1nonc1F + O: nitration of the aromatic ring with nitric acid, -0.617, -0.568, 9.6